# Geometry and vibrations of O/N=C(/C=N/O)c1nnc2nnsc2n1, C5H3N7O2S, computed (isolated molecules, Å, at the energy minimum)

18
C5H3N7O2S
N 0.999 -0.358 0.645
C -1.747 -1.457 -0.871
O -1.537 -2.043 -2.974
H -0.935 -1.834 -3.692
H -2.227 -0.380 3.143
C -0.172 0.163 0.296
H -2.622 -2.098 -0.847
N -2.078 -0.917 1.375
C 1.755 1.851 0.176
N 0.547 2.299 -0.157
C 1.986 0.528 0.577
S 3.647 0.352 0.914
C -1.358 -0.738 0.329
N -0.438 1.430 -0.094
N 3.927 2.026 0.503
N 2.887 2.647 0.153
N -1.033 -1.297 -1.920
O -1.601 -0.175 2.445

Harmonic vibrations (cm^-1): 21, 47, 103, 124, 144, 170, 194, 233, 323, 344, 360, 407, 430, 435, 438, 443, 464, 511, 552, 576, 654, 685, 697, 751, 774, 844, 853, 940, 953, 992, 1046, 1078, 1159, 1187, 1265, 1313, 1334, 1387, 1392, 1441, 1482, 1533, 1542, 1663, 1682, 3163, 3834, 3836
Zero-point energy: 2.839 eV
Entropy at 298.15 K (vibrations below 60 cm^-1 counted as 60): 469.0 J/(mol K)
Rotational constants (GHz): 0.927, 0.343, 0.307